Calculated tautomeric equilibria (gas phase, 298.15 K, from a machine-learned potential, ±0.03 eV):

| tautomer A | tautomer B | ΔH (A to B) (eV) | ΔG (A to B) (eV) |
| --- | --- | --- | --- |
| CC(=O)Oc1cccc(C(=O)OCC(C)C)c1 | C=C(O)Oc1cccc(C(=O)OCC(C)C)c1 | 1.057 | 1.068 |
| CC(=O)Oc1cccc(C(=O)OCC(N)=O)c1 | CC(=O)Oc1cccc(C(=O)OC=C(N)O)c1 | 1.085 | 1.085 |
| CC(=O)Oc1cccc(C(=O)OCC(N)=O)c1 | C=C(O)Oc1cccc(C(=O)OCC(=N)O)c1 | 1.599 | 1.630 |
| CC(=O)Oc1cccc(C(=O)OCC(N)=O)c1 | C=C(O)Oc1cccc(C(=O)OC=C(N)O)c1 | 2.148 | 2.192 |
| CC(=O)Oc1cccc(C(=O)OCC(N)=O)c1 | CC(=O)Oc1cccc(C(=O)OCC(=N)O)c1 | 0.533 | 0.557 |
| CC(=O)Oc1cccc(C(=O)OCC=O)c1 | C=C(O)Oc1cccc(C(=O)OC=CO)c1 | 1.371 | 1.428 |
| CC(=O)Oc1cccc(C(=O)OCC=O)c1 | C=C(O)Oc1cccc(C(=O)OCC=O)c1 | 1.061 | 1.098 |
| CC(=O)Oc1cccc(C(=O)OCC=O)c1 | CC(=O)Oc1cccc(C(=O)OC=CO)c1 | 0.286 | 0.295 |
| CC(=O)Oc1cccc(C(=O)OCCO)c1 | C=C(O)Oc1cccc(C(=O)OCCO)c1 | 1.108 | 1.132 |
| CC(=O)Oc1cccc(C(=O)OCN(C)C)c1 | C=C(O)Oc1cccc(C(=O)OCN(C)C)c1 | 1.071 | 1.072 |
| CC(=O)Oc1cccc(C(=O)OCN)c1 | C=C(O)Oc1cccc(C(=O)OCN)c1 | 1.113 | 1.131 |
| CC(=O)Oc1cccc(C(=O)OCO)c1 | C=C(O)Oc1cccc(C(=O)OCO)c1 | 1.107 | 1.132 |
| CC(=O)Oc1cccc(C(=O)OCS)c1 | C=C(O)Oc1cccc(C(=O)OCS)c1 | 1.063 | 1.086 |